Heats of reaction (computed, isolated molecules, 298.15 K, from a machine-learned potential, ±0.04 eV)

| reaction | type | heat of reaction (eV) | Gibbs energy of reaction (eV) |
| --- | --- | --- | --- |
| CCc1ccc2nc(S)[nH]c2c1 + O[N+](=O)[O-] → CCc1cc([N+](=O)[O-])c2nc(S)[nH]c2c1 + O | nitration of the aromatic ring with nitric acid | -1.146 | -1.081 |
| CCc1ccc2nc(S)[nH]c2c1 + O[N+](=O)[O-] → CCc1cc2[nH]c(S)nc2cc1[N+](=O)[O-] + O | nitration of the aromatic ring with nitric acid | -1.234 | -1.148 |
| CCc1ccc2nc(SC)[nH]c2c1 + OO → CCc1ccc2nc(S(C)=O)[nH]c2c1 + O | oxidation of the sulfur atom with hydrogen peroxide | -2.118 | -2.043 |
| CCc1ccc2nc(SC)[nH]c2c1 + ClCl → CCc1cc(Cl)c2nc(SC)[nH]c2c1 + Cl | chlorination of the aromatic ring | -1.248 | -1.226 |
| CCc1ccc2nc([N+](=O)[O-])[nH]c2c1 + C → CC + Cc1ccc2nc([N+](=O)[O-])[nH]c2c1 | exchange of groups with methane | 0.112 | 0.057 |
| CCc1ccc2nc([N+](=O)[O-])[nH]c2c1 + O[N+](=O)[O-] → CCc1cc([N+](=O)[O-])c2nc([N+](=O)[O-])[nH]c2c1 + O | nitration of the aromatic ring with nitric acid | -1.036 | -0.980 |
| CCc1nc2ccc(Br)cc2[nH]1 + O[N+](=O)[O-] → CCc1nc2c([N+](=O)[O-])cc(Br)cc2[nH]1 + O | nitration of the aromatic ring with nitric acid | -1.080 | -1.021 |
| CCc1nc2ccc(Br)cc2[nH]1 + ClCl → CC(Cl)c1nc2ccc(Br)cc2[nH]1 + Cl | chlorination of a saturated carbon | -1.293 | -1.251 |
| CCc1nc2ccc(C(=O)OC)cc2[nH]1 + ClCl → CCc1nc2cc(Cl)c(C(=O)OC)cc2[nH]1 + Cl | chlorination of the aromatic ring | -0.992 | -0.973 |
| CCc1nc2ccc(C(=O)OC)cc2[nH]1 + O[N+](=O)[O-] → CCc1nc2ccc(C(=O)OC)c([N+](=O)[O-])c2[nH]1 + O | nitration of the aromatic ring with nitric acid | -1.116 | -1.040 |
| CCc1nc2ccc(C(C)(C)C)cc2[nH]1 + O[N+](=O)[O-] → CCc1nc2c([N+](=O)[O-])cc(C(C)(C)C)cc2[nH]1 + O | nitration of the aromatic ring with nitric acid | -1.172 | -1.110 |
| CCc1nc2ccc(C(C)(C)C)cc2[nH]1 + ClCl → CCc1nc2cc(Cl)c(C(C)(C)C)cc2[nH]1 + Cl | chlorination of the aromatic ring | -1.096 | -1.064 |
| CCc1nc2ccc(C(C)C)cc2[nH]1 + ClCl → CCc1nc2cc(Cl)c(C(C)C)cc2[nH]1 + Cl | chlorination of the aromatic ring | -1.244 | -1.213 |
| CCc1nc2ccc(C(C)C)cc2[nH]1 + O[N+](=O)[O-] → CCc1nc2ccc(C(C)C)c([N+](=O)[O-])c2[nH]1 + O | nitration of the aromatic ring with nitric acid | -1.312 | -1.221 |
| CCc1nc2ccc(C(N)=O)cc2[nH]1 + C → CCc1nc2ccc(C)cc2[nH]1 + NC=O | exchange of groups with methane | 0.432 | 0.288 |
| CCc1nc2ccc(C(N)=O)cc2[nH]1 + ClCl → CCc1nc2ccc(C(N)=O)c(Cl)c2[nH]1 + Cl | chlorination of the aromatic ring | -1.157 | -1.140 |